## Reaction enthalpies from bond strengths (computed, gas phase, 298.15 K, bond dissociation enthalpies in kcal/mol, ±0.6 kcal/mol)

COC(O)c1nnon1 + hydrogen chloride, Cl → COC(O)(Cl)c1nnon1 + hydrogen, [H][H]
Broken: C-H in COC(O)c1nnon1 85.9, Cl-H in hydrogen chloride, Cl 103.0
Formed: C-Cl in COC(O)(Cl)c1nnon1 70.1, H-H in hydrogen, [H][H] 104.1
ΔH = 188.9 - 174.2 = 14.7 kcal/mol

C=C(C)C1CCC1c1ccco1 + hydrogen chloride, Cl → C=C(C)C1C(Cl)CC1c1ccco1 + hydrogen, [H][H]
Broken: C-H in C=C(C)C1CCC1c1ccco1 102.1, Cl-H in hydrogen chloride, Cl 103.0
Formed: C-Cl in C=C(C)C1C(Cl)CC1c1ccco1 88.9, H-H in hydrogen, [H][H] 104.1
ΔH = 205.1 - 193.0 = 12.1 kcal/mol

COCc1ccc(C(F)(F)F)cc1 + water, O → OCOCc1ccc(C(F)(F)F)cc1 + hydrogen, [H][H]
Broken: C-H in COCc1ccc(C(F)(F)F)cc1 96.8, O-H in water, O 118.6
Formed: C-O in OCOCc1ccc(C(F)(F)F)cc1 98.3, H-H in hydrogen, [H][H] 104.1
ΔH = 215.4 - 202.4 = 13.0 kcal/mol